## Computed isomers (isolated molecules, 298.15 K)

### C3H8O8P2 (±0.01 eV)

isomer: relative enthalpy (eV)
O=P(O)(O)O[P@@](=O)(O)OC[C@@H]1CO1: 0.029
O=P(O)(O)O[P@@](=O)(O)OC[C@H]1CO1: 0.000

### C14H18N2 (±0.011 eV)

C(=C\[C@@H]1CCC[C@@H]2CC[C@@H]21)/c1ccncn1: 0.000
C(=C/[C@@H]1CCC[C@H]2CC[C@@H]21)/c1ccncn1: 0.336
C(=C/[C@@H]1CCC[C@@H]2CC[C@@H]21)/c1ccncn1: 0.095
C(=C/[C@@H]1CCC[C@@H]2CC[C@H]21)/c1ccncn1: 0.323

### C10H10O (±0.02 eV)

Cc1ccc(CC=C=O)cc1: 0.139
CC(=C=O)c1ccc(C)cc1: 0.000
O=C=CCCc1ccccc1: 0.206
CC(=C=O)Cc1ccccc1: 0.199

### C12H18O2Si (±0.011 eV)

C[Si](C)(C)CO/C=C/Oc1ccccc1: 0.003
C[Si](C)(C)CO/C=C\Oc1ccccc1: 0.000

### C11H15FO (±0.02 eV)

CC(C)COCc1ccc(F)cc1: 0.314
CCC[C@@H](F)c1ccc(OC)cc1: 0.246
COC[C@@H](F)CCc1ccccc1: 0.419
COCC[C@@H](F)c1ccc(C)cc1: 0.304
COC[C@@H](F)Cc1ccc(C)cc1: 0.305
CC(C)(C)c1cccc(OCF)c1: 0.000

### C14H22N4O4 (±0.014 eV)

CC1(O[C@@H](CN)[C@H](c2cn[nH]c2)[C@@H](O)OC#N)CCOCC1: 0.000
CC1(O[C@@H](CN)[C@H](c2cn[nH]c2)[C@H](O)OC#N)CCOCC1: 0.077
CC1(O[C@@H](CN)[C@@H](c2cn[nH]c2)[C@H](O)OC#N)CCOCC1: 0.005
CC1(O[C@@H](CN)[C@@H](c2cn[nH]c2)[C@@H](O)OC#N)CCOCC1: 0.198

### C19H25N3O2 (±0.04 eV)

CC(C)c1c(/C=N/O)ccc2noc(/C=N/C3CCCCCC3)c12: 4.932
OCCCNc1ccc2cc([C@@H](O)[C@@H]3C[C@H]4CCN[C@H]43)ccc2n1: 2.046
O=C(Nc1[nH]cc2ccccc12)[C@@H]1CC[C@@H]2CCCNO[C@@H]2CC1: 2.763
O=C(O[C@]12CCC[C@@]1(/N=C/c1ccncn1)CCC2)C1CCCC1: 1.393
CC(=O)Nc1[nH]c2ncccc2c1C[C@@H](C(C)=O)C1CCCCC1: 0.000
CC(C)[C@]1(C(=O)Oc2ccc3nnccc3c2)CC[C@H](CN)CC1: 1.963
Oc1ccc(OCc2cnccn2)cc1CCCN1CCCCC1: 2.310
NCCO[C@@]12CCCC[C@@H]1c1c(cnn1CCc1ccccc1)O2: 2.757

### C13H25N7O3 (±0.014 eV)

CN(C)CN(Cc1nn[nH]n1)[C@@H]1CC[C@@]([N+](=O)[O-])(C(C)(C)C)O1: 0.000
CN(C)CN(Cc1nn[nH]n1)[C@@H]1CC[C@]([N+](=O)[O-])(C(C)(C)C)O1: 0.020